Bond dissociation enthalpy by substituent, computed (isolated molecules, 298.15 K, machine-learned potential, ±0.5 kcal/mol)

| substituent | molecule | product | bond dissociation enthalpy (kcal/mol) |
| --- | --- | --- | --- |
| amino | C#CCOC(=O)c1cccc(N)c1 | C#C[CH]OC(=O)c1cccc(N)c1 + [H] | 87.2 |
| cyclopropyl | C#CCOC(=O)c1cccc(C2CC2)c1 | C#C[CH]OC(=O)c1cccc(C2CC2)c1 + [H] | 87.3 |
| chloro | C#CCOC(=O)c1cccc(Cl)c1 | C#C[CH]OC(=O)c1cccc(Cl)c1 + [H] | 87.5 |
| trifluoromethyl | C#CCOC(=O)c1cccc(C(F)(F)F)c1 | C#C[CH]OC(=O)c1cccc(C(F)(F)F)c1 + [H] | 87.6 |
| nitro | C#CCOC(=O)c1cccc([N+](=O)[O-])c1 | C#C[CH]OC(=O)c1cccc([N+](=O)[O-])c1 + [H] | 87.7 |

| substituent | molecule | product | bond dissociation enthalpy (kcal/mol) |
| --- | --- | --- | --- |
| phenyl | CC(CC=O)c1ccccc1 | CC(C[C]=O)c1ccccc1 + [H] | 89.1 |
| 2-furyl | CC(CC=O)c1ccco1 | CC(C[C]=O)c1ccco1 + [H] | 89.1 |
| 4-chlorophenyl | CC(CC=O)c1ccc(Cl)cc1 | CC(C[C]=O)c1ccc(Cl)cc1 + [H] | 89.2 |
| 4-nitrophenyl | CC(CC=O)c1ccc([N+](=O)[O-])cc1 | CC(C[C]=O)c1ccc([N+](=O)[O-])cc1 + [H] | 89.5 |
| mercapto | CC(S)CC=O | CC(S)C[C]=O + [H] | 89.8 |

| substituent | molecule | product | bond dissociation enthalpy (kcal/mol) |
| --- | --- | --- | --- |
| hydroxymethyl | CCCc1cccc(CO)c1 | CC[CH]c1cccc(CO)c1 + [H] | 87.9 |
| tert-butyl | CCCc1cccc(C(C)(C)C)c1 | CC[CH]c1cccc(C(C)(C)C)c1 + [H] | 88.1 |
| fluoro | CCCc1cccc(F)c1 | CC[CH]c1cccc(F)c1 + [H] | 88.3 |
| amino | CCCc1cccc(N)c1 | CC[CH]c1cccc(N)c1 + [H] | 88.3 |
| carboxy | CCCc1cccc(C(=O)O)c1 | CC[CH]c1cccc(C(=O)O)c1 + [H] | 88.4 |